Calculated isomers (isolated molecules, 298.15 K, ±0.2 kcal/mol)

C10H12

{"isomer": "C=C(C)[C@@H]1[C@H]2C=CC=C[C@H]21", "delta_h_relative_to_the_lowest_isomer_listed_kcal_per_mol": 0.0}
{"isomer": "C=C(C)[C@H]1[C@H]2C=CC=C[C@H]21", "delta_h_relative_to_the_lowest_isomer_listed_kcal_per_mol": 1.8}

C9H15NO2S

{"isomer": "C#C[C@H]1CCC[C@@](N)(S(C)(=O)=O)C1", "delta_h_relative_to_the_lowest_isomer_listed_kcal_per_mol": 0.0}
{"isomer": "C#C[C@H]1CCC[C@](N)(S(C)(=O)=O)C1", "delta_h_relative_to_the_lowest_isomer_listed_kcal_per_mol": 2.5}